Computed geometry and vibrations (isolated molecules, Å, at the energy minimum)

**CC(C)c1cc[nH]c1, C7H11N**

19
CC(C)c1cc[nH]c1 C7H11N
C -1.3458 0.8860 -1.3712
C -0.2428 -0.1375 -1.1071
C 1.0451 0.2751 -1.8180
C -0.0155 -0.3243 0.3634
C 0.4058 0.6679 1.2985
C 0.4873 0.0715 2.5322
N 0.1337 -1.2410 2.3863
C -0.1723 -1.4902 1.0727
H -1.5311 0.9900 -2.4409
H -2.2756 0.5970 -0.8835
H -1.0544 1.8635 -0.9842
H -0.5641 -1.1002 -1.5143
H 0.8815 0.3742 -2.8917
H 1.3945 1.2373 -1.4408
H 1.8351 -0.4557 -1.6526
H 0.6246 1.7016 1.0901
H 0.7635 0.4709 3.4914
H 0.1068 -1.9172 3.1241
H -0.4763 -2.4691 0.7457

Harmonic vibrations (cm^-1): 44, 140, 198, 234, 272, 319, 405, 459, 474, 631, 638, 679, 705, 786, 857, 889, 907, 930, 969, 971, 1060, 1084, 1095, 1141, 1158, 1189, 1263, 1300, 1346, 1368, 1400, 1418, 1429, 1479, 1492, 1496, 1507, 1512, 1528, 1616, 3027, 3028, 3031, 3100, 3106, 3116, 3118, 3242, 3260, 3272, 3698
Zero-point energy: 104.9 kcal/mol
Entropy at 298.15 K (vibrations below 60 cm^-1 counted as 60): 367.1 J/(mol K)
Rotational constants (GHz): 4.334, 1.335, 1.303

**C1COC[C@H](OCC2CC2)C1, C9H16O2**

27
C1COC[C@H](OCC2CC2)C1 C9H16O2
C 0.0856 1.5921 2.7003
C 0.8513 2.7903 2.1710
O 1.8297 2.3943 1.2259
C 1.2350 1.7782 0.1018
C 0.4890 0.5113 0.4862
O -0.0681 0.0164 -0.7155
C -0.5193 -1.3216 -0.6304
C -1.0206 -1.7434 -1.9726
C -0.9627 -3.2008 -2.3316
C -0.0319 -2.2212 -2.9920
C -0.5589 0.8304 1.5447
H -0.6728 1.9223 3.4119
H 0.7804 0.9429 3.2369
H 1.3883 3.3053 2.9646
H 0.1577 3.5011 1.7023
H 0.5298 2.4641 -0.3845
H 2.0341 1.5474 -0.5980
H 1.2111 -0.2125 0.8879
H 0.3083 -1.9747 -0.3227
H -1.3131 -1.4124 0.1184
H -1.8688 -1.1824 -2.3392
H -0.5434 -3.8797 -1.6036
H -1.7702 -3.6090 -2.9187
H -0.2073 -1.9724 -4.0266
H 1.0066 -2.2373 -2.6959
H -1.0418 -0.0773 1.9064
H -1.3280 1.4488 1.0732

Harmonic vibrations (cm^-1): 26, 49, 84, 125, 174, 237, 252, 293, 361, 387, 411, 459, 484, 509, 616, 780, 821, 824, 854, 875, 894, 929, 940, 952, 987, 999, 1040, 1054, 1058, 1072, 1080, 1134, 1146, 1157, 1162, 1190, 1202, 1204, 1211, 1227, 1245, 1289, 1300, 1325, 1333, 1347, 1378, 1386, 1396, 1408, 1423, 1459, 1475, 1485, 1496, 1503, 1515, 1517, 1525, 2975, 2979, 2981, 2996, 3025, 3032, 3040, 3086, 3094, 3109, 3123, 3145, 3150, 3176, 3231, 3245
Zero-point energy: 152.2 kcal/mol
Entropy at 298.15 K (vibrations below 60 cm^-1 counted as 60): 431.3 J/(mol K)
Rotational constants (GHz): 3.357, 0.457, 0.420

**N#C[C@H]1CCN(CN)C1, C6H11N3**

20
N#C[C@H]1CCN(CN)C1 C6H11N3
N 2.5386 2.6062 1.8392
C 1.9554 2.0585 1.0040
C 1.2084 1.3517 -0.0326
C 1.7470 -0.0778 -0.3173
C 0.5233 -0.9730 -0.1215
N -0.6007 -0.0811 -0.3825
C -1.8893 -0.6287 0.0248
N -2.3502 -1.7440 -0.7615
C -0.2585 1.1213 0.3598
H 1.2503 1.9497 -0.9406
H 2.5615 -0.3454 0.3504
H 2.1109 -0.1337 -1.3396
H 0.4869 -1.3483 0.9145
H 0.5143 -1.8263 -0.7959
H -2.6194 0.1770 -0.0501
H -1.8528 -0.9490 1.0769
H -1.7715 -2.5592 -0.6184
H -2.3201 -1.5135 -1.7455
H -0.3290 0.9627 1.4476
H -0.9054 1.9530 0.0882

Harmonic vibrations (cm^-1): 40, 115, 119, 191, 234, 261, 312, 402, 404, 513, 555, 587, 633, 770, 848, 883, 916, 940, 994, 1008, 1053, 1081, 1096, 1127, 1165, 1191, 1214, 1227, 1270, 1287, 1312, 1325, 1341, 1366, 1388, 1402, 1430, 1502, 1506, 1512, 1530, 1670, 2292, 2930, 2944, 2958, 3082, 3087, 3094, 3106, 3110, 3143, 3516, 3606
Zero-point energy: 109.5 kcal/mol
Entropy at 298.15 K (vibrations below 60 cm^-1 counted as 60): 388.7 J/(mol K)
Rotational constants (GHz): 4.643, 0.853, 0.773

**C=C/C=C(\CC)C(=O)[N+](=O)[O-], C7H9NO3**

20
C=C/C=C(\CC)C(=O)[N+](=O)[O-] C7H9NO3
C -3.1882 0.1650 -0.3468
C -1.8865 0.0758 -0.6538
C -0.8559 0.4175 0.3024
C 0.4738 0.3570 0.0743
C 1.1255 -0.0893 -1.2031
C 1.4985 -1.5705 -1.1579
C 1.4086 0.6906 1.1501
O 2.6012 0.6698 1.1203
N 0.7576 1.1067 2.4656
O 0.5195 2.2939 2.6038
O 0.5453 0.2182 3.2720
H -3.9536 -0.0954 -1.0620
H -3.5081 0.5016 0.6301
H -1.5894 -0.2683 -1.6349
H -1.2142 0.7392 1.2737
H 2.0243 0.5065 -1.3574
H 0.4599 0.1088 -2.0410
H 0.6117 -2.1885 -1.0219
H 1.9897 -1.8713 -2.0814
H 2.1802 -1.7676 -0.3322

Harmonic vibrations (cm^-1): 40, 41, 55, 107, 118, 169, 213, 221, 258, 269, 338, 358, 416, 448, 527, 671, 694, 730, 783, 811, 834, 907, 930, 961, 979, 1016, 1034, 1097, 1112, 1181, 1265, 1308, 1330, 1348, 1396, 1411, 1419, 1467, 1498, 1508, 1515, 1602, 1635, 1684, 1805, 3044, 3070, 3109, 3127, 3132, 3153, 3165, 3192, 3252
Zero-point energy: 96.9 kcal/mol
Entropy at 298.15 K (vibrations below 60 cm^-1 counted as 60): 453.3 J/(mol K)
Rotational constants (GHz): 1.265, 0.896, 0.597